## Computed reaction enthalpies from bond strengths (isolated molecules, 298.15 K, bond dissociation enthalpies in kJ/mol, ±3 kJ/mol)

CS(=O)(=O)CNC(=O)c1cccc(C(=O)O)c1 + ClCl (chlorine) → Cl (hydrogen chloride) + CS(=O)(=O)CNC(=O)c1cccc(C(=O)O)c1Cl: ΔH -87 kJ/mol
  broken: H-C in CS(=O)(=O)CNC(=O)c1cccc(C(=O)O)c1 470, Cl-Cl in ClCl (chlorine) 242
  formed: H-Cl in Cl (hydrogen chloride) 431, C-Cl in CS(=O)(=O)CNC(=O)c1cccc(C(=O)O)c1Cl 368